Calculated bond dissociation enthalpy by substituent (gas phase, 298.15 K, ±2 kJ/mol):

substituent: molecule, product, bond dissociation enthalpy (kJ/mol)
vinyl: C=CN1CC(C=O)CC1=O, C=CN1C[C](C=O)CC1=O + [H], 365
methyl: CN1CC(C=O)CC1=O, CN1C[C](C=O)CC1=O + [H], 366
phenyl: O=CC1CC(=O)N(c2ccccc2)C1, O=C[C]1CC(=O)N(c2ccccc2)C1 + [H], 366
isopropyl: CC(C)N1CC(C=O)CC1=O, CC(C)N1C[C](C=O)CC1=O + [H], 366
ethyl: CCN1CC(C=O)CC1=O, CCN1C[C](C=O)CC1=O + [H], 366
dimethylamino: CN(C)N1CC(C=O)CC1=O, CN(C)N1C[C](C=O)CC1=O + [H], 366
aminomethyl: NCN1CC(C=O)CC1=O, NCN1C[C](C=O)CC1=O + [H], 367
methoxycarbonyl: COC(=O)N1CC(C=O)CC1=O, COC(=O)N1C[C](C=O)CC1=O + [H], 368
methylthio: CSN1CC(C=O)CC1=O, CSN1C[C](C=O)CC1=O + [H], 368
hydroxymethyl: O=CC1CC(=O)N(CO)C1, O=C[C]1CC(=O)N(CO)C1 + [H], 368
amino: NN1CC(C=O)CC1=O, NN1C[C](C=O)CC1=O + [H], 369
carbamoyl: NC(=O)N1CC(C=O)CC1=O, NC(=O)N1C[C](C=O)CC1=O + [H], 369
acetyl: CC(=O)N1CC(C=O)CC1=O, CC(=O)N1C[C](C=O)CC1=O + [H], 369
trifluoromethyl: O=CC1CC(=O)N(C(F)(F)F)C1, O=C[C]1CC(=O)N(C(F)(F)F)C1 + [H], 369
bromo: O=CC1CC(=O)N(Br)C1, O=C[C]1CC(=O)N(Br)C1 + [H], 369
formyl: O=CC1CC(=O)N(C=O)C1, O=C[C]1CC(=O)N(C=O)C1 + [H], 369
chloro: O=CC1CC(=O)N(Cl)C1, O=C[C]1CC(=O)N(Cl)C1 + [H], 369
acetamido: CC(=O)NN1CC(C=O)CC1=O, CC(=O)NN1C[C](C=O)CC1=O + [H], 370
acetoxy: CC(=O)ON1CC(C=O)CC1=O, CC(=O)ON1C[C](C=O)CC1=O + [H], 370
nitro: O=CC1CC(=O)N([N+](=O)[O-])C1, O=C[C]1CC(=O)N([N+](=O)[O-])C1 + [H], 372

isopropenyl: C=C(C)C(Cl)CS(C)(=O)=O, C=C(C)[C](Cl)CS(C)(=O)=O + [H], 350
4-(trifluoromethyl)phenyl: CS(=O)(=O)CC(Cl)c1ccc(C(F)(F)F)cc1, CS(=O)(=O)C[C](Cl)c1ccc(C(F)(F)F)cc1 + [H], 358
phenyl: CS(=O)(=O)CC(Cl)c1ccccc1, CS(=O)(=O)C[C](Cl)c1ccccc1 + [H], 359
mercapto: CS(=O)(=O)CC(S)Cl, CS(=O)(=O)C[C](S)Cl + [H], 377
dimethylphosphino: CP(C)C(Cl)CS(C)(=O)=O, CP(C)[C](Cl)CS(C)(=O)=O + [H], 389
methyl: CC(Cl)CS(C)(=O)=O, C[C](Cl)CS(C)(=O)=O + [H], 393
H: CS(=O)(=O)CCCl, CS(=O)(=O)C[CH]Cl + [H], 402

amino: NCc1cccc([N+](=O)[O-])c1, N[CH]c1cccc([N+](=O)[O-])c1 + [H], 332
hydroxy: O=[N+]([O-])c1cccc(CO)c1, O=[N+]([O-])c1cccc([CH]O)c1 + [H], 346
dimethylamino: CN(C)Cc1cccc([N+](=O)[O-])c1, CN(C)[CH]c1cccc([N+](=O)[O-])c1 + [H], 350
phenoxy: O=[N+]([O-])c1cccc(COc2ccccc2)c1, O=[N+]([O-])c1cccc([CH]Oc2ccccc2)c1 + [H], 352
allyl: C=CCCc1cccc([N+](=O)[O-])c1, C=CC[CH]c1cccc([N+](=O)[O-])c1 + [H], 370
chloromethyl: O=[N+]([O-])c1cccc(CCCl)c1, O=[N+]([O-])c1cccc([CH]CCl)c1 + [H], 372
nitro: O=[N+]([O-])Cc1cccc([N+](=O)[O-])c1, O=[N+]([O-])[CH]c1cccc([N+](=O)[O-])c1 + [H], 374
propargyl: C#CCCc1cccc([N+](=O)[O-])c1, C#CC[CH]c1cccc([N+](=O)[O-])c1 + [H], 375
aminomethyl: NCCc1cccc([N+](=O)[O-])c1, NC[CH]c1cccc([N+](=O)[O-])c1 + [H], 375
hydroxymethyl: O=[N+]([O-])c1cccc(CCO)c1, O=[N+]([O-])c1cccc([CH]CO)c1 + [H], 376
cyanomethyl: N#CCCc1cccc([N+](=O)[O-])c1, N#CC[CH]c1cccc([N+](=O)[O-])c1 + [H], 377
H: Cc1cccc([N+](=O)[O-])c1, [CH2]c1cccc([N+](=O)[O-])c1 + [H], 377